Computed enthalpies of isomers (gas phase, 298.15 K)

C9H16O2 (±0.2 kcal/mol)

isomer,enthalpy above the lowest of these (kcal/mol)
C[C@H]1CCC[C@@H](C(=O)O)CC1,0.0
C[C@H]1CCC[C@H](C(=O)O)CC1,0.1

C7H7N5O3S (±0.7 kcal/mol)

isomer,enthalpy above the lowest of these (kcal/mol)
NS(=O)(=O)c1ncnc2c(NO)cncc12,0.0
NS(=O)(=O)c1cccnc1Cc1nnno1,3.7
COc1ccc(NC(=O)Nc2nnno2)s1,5.1
NS(=O)(=O)c1ccnc(Cc2nnno2)c1,7.3
Nc1sc([N+](=O)[O-])c2ncnc(NCO)c12,22.2

C5H9N3 (±0.4 kcal/mol)

isomer,enthalpy above the lowest of these (kcal/mol)
CNc1cnc(C)[nH]1,0.0
N#CN1CCNCC1,17.2

C3H8N2O2S3 (±0.5 kcal/mol)

isomer,enthalpy above the lowest of these (kcal/mol)
CSNC(=S)NS(C)(=O)=O,0.0
C[S@@](=O)NC(=S)N[S@](C)=O,22.2